**Bond strengths of C#CCCOC(C)=S, calculated (isolated molecules, 298.15 K, from a machine-learned potential, ±0.5 kcal/mol)**

{"bond": "C-H", "radicals_formed": "[C]#CCCOC(C)=S + [H]", "bond_dissociation_enthalpy_kcal_per_mol": 133.6}
{"bond": "C-C", "radicals_formed": "[C]#C + [CH2]COC(C)=S", "bond_dissociation_enthalpy_kcal_per_mol": 125.2}
{"bond": "C-H", "radicals_formed": "C#CC[CH]OC(C)=S + [H]", "bond_dissociation_enthalpy_kcal_per_mol": 99.3}
{"bond": "C-O", "radicals_formed": "C#CCC[O] + C[C]=S", "bond_dissociation_enthalpy_kcal_per_mol": 94.9}
{"bond": "C-H", "radicals_formed": "C#CCCOC([CH2])=S + [H]", "bond_dissociation_enthalpy_kcal_per_mol": 91.4}
{"bond": "C-C", "radicals_formed": "C#CCCO[C]=S + [CH3]", "bond_dissociation_enthalpy_kcal_per_mol": 90.5}
{"bond": "C-H", "radicals_formed": "C#C[CH]COC(C)=S + [H]", "bond_dissociation_enthalpy_kcal_per_mol": 90.2}
{"bond": "C-C", "radicals_formed": "C#C[CH2] + [CH2]OC(C)=S", "bond_dissociation_enthalpy_kcal_per_mol": 78.2}
{"bond": "C-O", "radicals_formed": "C#CC[CH2] + CC([O])=S", "bond_dissociation_enthalpy_kcal_per_mol": 65.0}